Bond lengths and angles of c1cc2c(o1)CSCC2, calculated (gas phase, atoms numbered as in the SMILES, hydrogens last):

bond	length (Å)
C1:C2	1.354
C2:C3	1.436
C3:C4	1.356
C4:O5	1.364
C4-C6	1.483
C6-S7	1.811
S7-C8	1.810
C8-C9	1.524
O5:C1	1.362
C9-C3	1.495

angle	value (degrees)
C2-C1-O5	110.8
C1-C2-C3	106.2
C2-C3-C4	105.7
C2-C3-C9	129.8
C4-C3-C9	124.4
C3-C4-O5	110.9
C3-C4-C6	130.8
O5-C4-C6	118.3
C4-O5-C1	106.4
C4-C6-S7	110.0
C6-S7-C8	98.4
S7-C8-C9	112.5
C8-C9-C3	110.4